Reaction thermochemistry (calculated, isolated molecules, 298.15 K, ±0.7 kcal/mol)

reaction: ΔH (kcal/mol)
- C#CCC(Nc1ccc([N+](=O)[O-])cc1)C(=O)O + nitric acid, O[N+](=O)[O-] -> C#CCC(Nc1ccc([N+](=O)[O-])cc1[N+](=O)[O-])C(=O)O + water, O: -29.1
- C#CCC(Nc1ccc([N+](=O)[O-])cc1)C(=O)O + nitric acid, O[N+](=O)[O-] -> C#CCC(Nc1ccc([N+](=O)[O-])c([N+](=O)[O-])c1)C(=O)O + water, O: -20.0
- C#CCNC(C(=O)O)C1CC1 + methanol, CO -> C#CCNC(C(=O)OC)C1CC1 + water, O: -4.1
- C#CCNC(C(=O)O)C1CC1 + methylamine, CN -> C#CCNC(C(=O)NC)C1CC1 + water, O: -8.3
- C#CNC(COC)C(=O)O + methylamine, CN -> C#CNC(COC)C(=O)NC + water, O: -10.6
- C#CNC(COC)C(=O)O + chlorine, ClCl -> C#CNC(COCCl)C(=O)O + hydrogen chloride, Cl: -30.4
- C=C(C)NC(CC(C)=O)C(=O)O + hydrogen bromide, Br -> CC(=O)CC(NC(C)CBr)C(=O)O: -8.2
- C=C(C)NC(CC(C)=O)C(=O)O + 1,3-butadiene, C=CC=C -> CC(=O)CC(NC1(C)CC=CCC1)C(=O)O: -30.7